**Enthalpies of homolysis (computed, gas phase, 298.15 K, ±0.02 eV)**

CS(=O)(=O)CC(=O)OCCN

bond	radicals formed	enthalpy of homolysis (eV)
C-S	[CH3] + NCCOC(=O)C[S](=O)=O	3.218
C-S	C[S](=O)=O + [CH2]C(=O)OCCN	2.920
C-C	[CH2]S(C)(=O)=O + NCCO[C]=O	4.127
C-O	CS(=O)(=O)C[C]=O + NCC[O]	4.482
C-O	CS(=O)(=O)CC([O])=O + [CH2]CN	4.121
C-C	[CH2]OC(=O)CS(C)(=O)=O + [CH2]N	3.697
C-N	[CH2]COC(=O)CS(C)(=O)=O + [NH2]	3.839
C-H	[CH2]S(=O)(=O)CC(=O)OCCN + [H]	4.542
C-H	CS(=O)(=O)[CH]C(=O)OCCN + [H]	4.408
C-H	CS(=O)(=O)CC(=O)O[CH]CN + [H]	4.319
C-H	CS(=O)(=O)CC(=O)OC[CH]N + [H]	4.014
N-H	CS(=O)(=O)CC(=O)OCC[NH] + [H]	4.423

CS(=O)(=O)CC(=O)OCCO

bond	radicals formed	enthalpy of homolysis (eV)
C-S	[CH3] + O=C(C[S](=O)=O)OCCO	3.247
C-S	C[S](=O)=O + [CH2]C(=O)OCCO	2.960
C-C	[CH2]S(C)(=O)=O + O=[C]OCCO	4.190
C-O	CS(=O)(=O)C[C]=O + [O]CCO	4.523
C-O	CS(=O)(=O)CC([O])=O + [CH2]CO	4.163
C-C	[CH2]OC(=O)CS(C)(=O)=O + [CH2]O	3.927
C-O	[CH2]COC(=O)CS(C)(=O)=O + [OH]	4.255
C-H	[CH2]S(=O)(=O)CC(=O)OCCO + [H]	4.551
C-H	CS(=O)(=O)[CH]C(=O)OCCO + [H]	4.433
C-H	CS(=O)(=O)CC(=O)O[CH]CO + [H]	4.384
C-H	CS(=O)(=O)CC(=O)OC[CH]O + [H]	4.084
O-H	CS(=O)(=O)CC(=O)OCC[O] + [H]	4.755

CS(=O)(=O)CC(=O)OCO

bond	radicals formed	enthalpy of homolysis (eV)
C-S	[CH3] + O=C(C[S](=O)=O)OCO	3.208
C-S	C[S](=O)=O + [CH2]C(=O)OCO	2.824
C-C	[CH2]S(C)(=O)=O + O=[C]OCO	4.093
C-O	CS(=O)(=O)C[C]=O + [O]CO	4.357
C-O	CS(=O)(=O)CC([O])=O + [CH2]O	4.146
C-O	[CH2]OC(=O)CS(C)(=O)=O + [OH]	4.375
C-H	[CH2]S(=O)(=O)CC(=O)OCO + [H]	4.542
C-H	CS(=O)(=O)[CH]C(=O)OCO + [H]	4.346
C-H	CS(=O)(=O)CC(=O)O[CH]O + [H]	4.292
O-H	CS(=O)(=O)CC(=O)OC[O] + [H]	4.657

CS(=O)(=O)CC(=O)OCc1ccccc1

bond	radicals formed	enthalpy of homolysis (eV)
C-S	[CH3] + O=C(C[S](=O)=O)OCc1ccccc1	3.231
C-S	C[S](=O)=O + [CH2]C(=O)OCc1ccccc1	2.881
C-C	[CH2]S(C)(=O)=O + O=[C]OCc1ccccc1	4.088
C-O	CS(=O)(=O)C[C]=O + [O]Cc1ccccc1	4.446
C-O	CS(=O)(=O)CC([O])=O + [CH2]c1ccccc1	3.480
C-C	[CH2]OC(=O)CS(C)(=O)=O + [c]1ccccc1	4.475
C-H	[CH2]S(=O)(=O)CC(=O)OCc1ccccc1 + [H]	4.544
C-H	CS(=O)(=O)[CH]C(=O)OCc1ccccc1 + [H]	4.378
C-H	CS(=O)(=O)CC(=O)O[CH]c1ccccc1 + [H]	3.803
C-H	CS(=O)(=O)CC(=O)OCc1[c]cccc1 + [H]	4.894
C-H	CS(=O)(=O)CC(=O)OCc1c[c]ccc1 + [H]	4.894
C-H	CS(=O)(=O)CC(=O)OCc1cc[c]cc1 + [H]	4.895

CS(=O)(=O)COC(=O)CBr

bond	radicals formed	enthalpy of homolysis (eV)
C-S	[CH3] + O=C(CBr)OC[S](=O)=O	3.134
C-S	C[S](=O)=O + [CH2]OC(=O)CBr	2.907
C-O	[CH2]S(C)(=O)=O + [O]C(=O)CBr	3.812
C-O	CS(=O)(=O)C[O] + O=[C]CBr	4.216
C-C	CS(=O)(=O)CO[C]=O + [CH2]Br	3.922
C-Br	[CH2]C(=O)OCS(C)(=O)=O + [Br]	2.715
C-H	[CH2]S(=O)(=O)COC(=O)CBr + [H]	4.544
C-H	CS(=O)(=O)[CH]OC(=O)CBr + [H]	4.316
C-H	CS(=O)(=O)COC(=O)[CH]Br + [H]	4.040

CS(=O)(=O)COC(=O)CC(=O)O

bond	radicals formed	enthalpy of homolysis (eV)
C-S	[CH3] + O=C(O)CC(=O)OC[S](=O)=O	3.172
C-S	C[S](=O)=O + [CH2]OC(=O)CC(=O)O	2.976
C-O	[CH2]S(C)(=O)=O + [O]C(=O)CC(=O)O	3.920
C-O	CS(=O)(=O)C[O] + O=[C]CC(=O)O	4.391
C-C	CS(=O)(=O)CO[C]=O + [CH2]C(=O)O	3.887
C-C	[CH2]C(=O)OCS(C)(=O)=O + O=[C]O	3.790
C-O	CS(=O)(=O)COC(=O)C[C]=O + [OH]	4.783
C-H	[CH2]S(=O)(=O)COC(=O)CC(=O)O + [H]	4.558
C-H	CS(=O)(=O)[CH]OC(=O)CC(=O)O + [H]	4.349
C-H	CS(=O)(=O)COC(=O)[CH]C(=O)O + [H]	4.279
O-H	CS(=O)(=O)COC(=O)CC([O])=O + [H]	4.871

CS(=O)(=O)COC(=O)CC(F)F

bond	radicals formed	enthalpy of homolysis (eV)
C-S	[CH3] + O=C(CC(F)F)OC[S](=O)=O	3.125
C-S	C[S](=O)=O + [CH2]OC(=O)CC(F)F	2.901
C-O	[CH2]S(C)(=O)=O + [O]C(=O)CC(F)F	3.867
C-O	CS(=O)(=O)C[O] + O=[C]CC(F)F	4.362
C-C	CS(=O)(=O)CO[C]=O + [CH2]C(F)F	4.133
C-C	[CH2]C(=O)OCS(C)(=O)=O + F[CH]F	3.906
C-F	CS(=O)(=O)COC(=O)C[CH]F + [F]	5.246
C-H	[CH2]S(=O)(=O)COC(=O)CC(F)F + [H]	4.528
C-H	CS(=O)(=O)[CH]OC(=O)CC(F)F + [H]	4.348
C-H	CS(=O)(=O)COC(=O)[CH]C(F)F + [H]	4.296
C-H	CS(=O)(=O)COC(=O)C[C](F)F + [H]	4.465

CS(=O)(=O)COC(=O)CC=O

bond	radicals formed	enthalpy of homolysis (eV)
C-S	[CH3] + O=CCC(=O)OC[S](=O)=O	3.194
C-S	C[S](=O)=O + [CH2]OC(=O)CC=O	2.954
C-O	[CH2]S(C)(=O)=O + [O]C(=O)CC=O	3.901
C-O	CS(=O)(=O)C[O] + O=[C]CC=O	4.370
C-C	CS(=O)(=O)CO[C]=O + [CH2]C=O	3.764
C-C	[CH2]C(=O)OCS(C)(=O)=O + [CH]=O	3.404
C-H	[CH2]S(=O)(=O)COC(=O)CC=O + [H]	4.558
C-H	CS(=O)(=O)[CH]OC(=O)CC=O + [H]	4.400
C-H	CS(=O)(=O)COC(=O)[CH]C=O + [H]	4.025
C-H	CS(=O)(=O)COC(=O)C[C]=O + [H]	3.929